**Computed electron affinities of radicals (isolated molecules, 298.15 K, from a machine-learned potential, ±1.9 kJ/mol)**

{"radical": "O=C([CH]F)NCCO", "anion": "O=C([CH-]F)NCCO", "electron_affinity_kj_per_mol": 183.7}
{"radical": "[O]CCNC(=O)CF", "anion": "O=C(CF)NCC[O-]", "electron_affinity_kj_per_mol": 243.8}
{"radical": "O=C(CF)[N]CCO", "anion": "O=C(CF)[N-]CCO", "electron_affinity_kj_per_mol": 323.1}